**Heats of reaction (calculated, isolated molecules, 298.15 K, ±3 kJ/mol)**

reaction: type | ΔH (kJ/mol) | ΔG (kJ/mol)
- CC(=O)NCCCc1ccccc1 + C (methane) -> CCNC(C)=O + CCc1ccccc1 (ethylbenzene): exchange of groups with methane | 17.9 | 3.4
- CC(=O)NCCCc1ccccc1 + ClCl (chlorine) -> CC(=O)NC(Cl)CCc1ccccc1 + Cl (hydrogen chloride): chlorination of a saturated carbon | -134.8 | -131.8
- NC(=O)C1CCCC([N+](=O)[O-])O1 + O (water) -> N (ammonia) + O=C(O)C1CCCC([N+](=O)[O-])O1: hydrolysis of the C(=O)-N bond | 15.3 | 17.4
- NC(=O)C1CCCC([N+](=O)[O-])O1 + ClCl (chlorine) -> NC(=O)C1OC([N+](=O)[O-])CCC1Cl + Cl (hydrogen chloride): chlorination of a saturated carbon | -129.3 | -125.1
- CC(=O)CCCCCOC(C)=O + CN (methylamine) -> CN=C(C)CCCCCOC(C)=O + O (water): imine formation with methylamine | 0.8 | 8.4
- CC(=O)CCCCCOC(C)=O + O (water) -> CC(=O)CCCCCO + CC(=O)O (acetic acid): hydrolysis of the C(=O)-O bond | 12.7 | 8.9
- O=C(Nc1cnoc1)c1cccc2ccccc12 + ClCl (chlorine) -> O=C(Nc1cnoc1)c1c(Cl)ccc2ccccc12 + Cl (hydrogen chloride): chlorination of the aromatic ring | -115.6 | -113.5
- O=C(Nc1cnoc1)c1cccc2ccccc12 + C (methane) -> Cc1cccc2ccccc12 (1-methylnaphthalene) + O=CNc1cnoc1: exchange of groups with methane | 30.5 | 19.5
- O=Cc1ccc2nc(-c3ccccc3)[nH]c2c1 + O[N+](=O)[O-] (nitric acid) -> O=Cc1ccc2nc(-c3ccc([N+](=O)[O-])cc3)[nH]c2c1 + O (water): nitration of the aromatic ring with nitric acid | -123.0 | -116.6
- O=Cc1ccc2nc(-c3ccccc3)[nH]c2c1 + C (methane) -> C=O (formaldehyde) + Cc1ccc2nc(-c3ccccc3)[nH]c2c1: exchange of groups with methane | 59.3 | 50.4
- O=[N+]([O-])c1n[nH]nc1O + 3 [H][H] (hydrogen) -> Nc1n[nH]nc1O + 2 O (water): reduction of the nitro group with hydrogen | -473.8 | -464.8
- C#Cc1nccc([N+](=O)[O-])n1 + O[N+](=O)[O-] (nitric acid) -> C#Cc1ncc([N+](=O)[O-])c([N+](=O)[O-])n1 + O (water): nitration of the aromatic ring with nitric acid | -72.1 | -66.5
- C#Cc1nccc([N+](=O)[O-])n1 + ClCl (chlorine) -> C#Cc1nc(Cl)cc([N+](=O)[O-])n1 + Cl (hydrogen chloride): chlorination of the aromatic ring | -121.5 | -119.3
- CSCN(C)C(=O)CC(C)C + ClCl (chlorine) -> CSCN(C)C(=O)CC(C)CCl + Cl (hydrogen chloride): chlorination of a saturated carbon | -120.1 | -117.6
- CSCN(C)C(=O)CC(C)C + OO (hydrogen peroxide) -> CC(C)CC(=O)N(C)CS(C)=O + O (water): oxidation of the sulfur atom with hydrogen peroxide | -216.8 | -208.2
- CSC(C)CCC(C)C + ClCl (chlorine) -> CSC(CCl)CCC(C)C + Cl (hydrogen chloride): chlorination of a saturated carbon | -119.3 | -118.1
- CSC(C)CCC(C)C + ClCl (chlorine) -> CSC(C)CCC(C)(C)Cl + Cl (hydrogen chloride): chlorination of a saturated carbon | -143.4 | -139.1
- COC(=O)c1cccc(OCOC(C)=O)c1 + O (water) -> CC(=O)OCOc1cccc(C(=O)O)c1 + CO (methanol): hydrolysis of the C(=O)-O bond | 20.8 | 15.2
- COC(=O)c1cccc(OCOC(C)=O)c1 + ClCl (chlorine) -> COC(=O)c1cccc(OCOC(C)=O)c1Cl + Cl (hydrogen chloride): chlorination of the aromatic ring | -88.9 | -86.5
- ON=CC1CCNC1Cl + ClCl (chlorine) -> ON=CC1CC(Cl)NC1Cl + Cl (hydrogen chloride): chlorination of a saturated carbon | -134.6 | -132.0
- ON=CC1CCNC1Cl + O (water) -> ON=CC1CCNC1O + Cl (hydrogen chloride): exchange of chlorine for hydroxyl | 17.8 | 21.7
- COP(=O)(OC)OC(C)CCC(=O)O + CO (methanol) -> COC(=O)CCC(C)OP(=O)(OC)OC + O (water): esterification with methanol | -25.4 | -23.7
- COP(=O)(OC)OC(C)CCC(=O)O + O (water) -> CO (methanol) + COP(=O)(O)OC(C)CCC(=O)O: hydrolysis of the phosphate | 1.6 | -3.3